Conformers (calculated, isolated molecules, atoms numbered as in the SMILES, hydrogens last, ±0.4 kJ/mol):

**CC(=O)C(=S)Cc1ccc(Cl)cc1**

conformer	shape	ΔE (kJ/mol)
1	C1-C2-C4-S5 18°; C2-C4-C6-C7 77°; C4-C6-C7-C8 82°	0.0
2	C1-C2-C4-S5 26°; C2-C4-C6-C7 74°; C4-C6-C7-C8 81°	0.1

**CC#CCC(=O)OOC**

conformer	shape	ΔE (kJ/mol)
1	C3-C4-C5-O6 -93°; C4-C5-O7-O8 -180°; C5-O7-O8-C9 89°	0.0
2	C3-C4-C5-O6 94°; C4-C5-O7-O8 -180°; C5-O7-O8-C9 -89°	0.0
3	C3-C4-C5-O6 81°; C4-C5-O7-O8 -179°; C5-O7-O8-C9 -89°	0.1
4	C3-C4-C5-O6 -24°; C4-C5-O7-O8 171°; C5-O7-O8-C9 91°	0.3
5	C3-C4-C5-O6 -152°; C4-C5-O7-O8 -179°; C5-O7-O8-C9 -90°	2.5